# Geometry, computed (isolated molecules, Å, at the energy minimum)

## NC[C@@H]1CC[C@@H](/C=N\O)O1, C6H12N2O2

22
C6H12N2O2
C 1.56 0.95 -1.73
H 2.06 0.38 -2.51
H 0.44 2.01 -3.06
N -1.82 0.03 2.99
H -0.21 -0.98 -1.66
C 0.47 -1.20 -0.84
H 1.09 -2.06 -1.11
H 2.25 1.74 -1.41
H -1.43 0.43 0.32
H -0.13 2.04 -1.54
O 0.61 0.77 0.46
O -2.82 -0.49 2.14
C -0.76 0.27 2.33
H -1.21 -1.96 0.36
H 2.29 -0.26 -0.12
C -0.29 -1.40 0.46
H 0.34 -1.88 1.21
H -3.56 -0.59 2.74
H 0.07 0.66 2.91
C 1.32 0.03 -0.54
C -0.56 0.05 0.86
N 0.29 1.45 -2.24

Rotational constants (GHz): 2.881, 0.717, 0.689

## NC[C@@H]1CC[C@@H](CC(=O)[C@@H]2CCNC2)O1, C11H20N2O2

35
C11H20N2O2
C -2.64 0.16 -4.00
H -0.64 0.67 -4.64
H 2.51 0.91 0.36
H -0.33 0.62 1.39
H 2.22 -0.04 4.95
O -0.64 1.55 -1.09
H -1.31 -2.33 -2.33
H 1.33 2.20 0.66
H -0.46 -0.45 3.86
H -2.37 -1.08 -1.64
N -2.46 -1.28 -3.76
H -1.26 1.73 -3.36
H -3.36 0.61 -3.31
H 2.96 -0.76 2.68
C 0.60 0.18 1.01
C -0.34 0.40 -1.34
C -0.65 -0.25 -2.67
H -3.34 -1.76 -3.70
H 1.42 1.80 3.07
H -0.10 -0.08 5.40
H 3.12 1.60 2.63
H 0.26 -0.71 -3.04
H -0.31 -1.37 -0.16
N 0.20 0.05 4.45
H 1.26 -0.87 -0.74
C 2.12 1.23 2.47
C -1.24 0.71 -3.73
C 1.53 -0.52 4.25
O 1.05 -0.82 1.92
C 0.33 -0.49 -0.32
C -1.73 -1.34 -2.50
H 1.57 -1.60 4.43
H -2.98 0.34 -5.02
C 1.69 1.24 1.00
C 2.00 -0.25 2.84

Rotational constants (GHz): 1.652, 0.230, 0.219

## NC[C@@H]1CC[C@@H](CC(=O)[C@H]2CCNC2)O1, C11H20N2O2

35
C11H20N2O2
O -0.14 -0.38 1.16
H -2.63 0.29 -0.95
H 2.65 0.82 -1.63
H -3.33 -1.12 1.50
H 1.20 -3.85 1.59
H 0.95 1.55 -0.08
H 0.84 -2.53 3.52
H 0.26 1.97 -4.23
H -0.82 2.36 -2.15
C -0.62 0.32 -1.62
H -1.41 -1.62 0.08
C 2.36 1.87 -1.73
H 2.76 1.96 -3.75
C -0.13 -0.94 2.48
C -1.64 0.43 -0.49
C -1.42 -0.63 0.56
C -1.56 -1.37 2.78
N 2.03 2.23 -3.10
H -1.61 1.42 -0.04
H 0.19 -0.14 3.16
C 1.03 2.10 -1.02
C 0.89 -2.06 2.53
H 0.89 3.16 -0.82
H 3.16 2.50 -1.34
C -2.38 -0.63 1.73
N 0.57 -3.06 1.51
C -0.01 1.63 -2.08
H -1.85 -1.13 3.80
H -1.65 -2.45 2.64
C 0.78 1.52 -3.39
H 1.89 -1.63 2.42
H 0.72 -2.65 0.60
O -0.31 -0.76 -2.07
H -2.58 0.39 2.04
H 0.95 0.46 -3.60

Rotational constants (GHz): 1.112, 0.324, 0.299

## NC[C@@H]1CC[C@H](CC(=O)[C@H]2CCNC2)O1, C11H20N2O2

35
C11H20N2O2
C -0.42 -3.66 1.64
H 2.59 4.21 -0.53
C -2.04 -1.83 1.54
H 1.73 4.63 -2.01
H -2.64 -3.44 0.22
H -0.76 1.39 -1.07
H 0.47 3.57 0.40
H 0.31 -4.01 2.37
C 1.85 2.54 -1.62
H 2.81 2.43 -2.14
C -2.64 -3.22 1.29
O 0.13 -2.10 -0.72
C 0.03 0.96 -1.68
C 0.14 -1.52 0.35
H 1.82 -0.18 -1.34
H -2.32 -1.11 0.78
H -2.37 -1.45 2.50
N -1.75 -4.17 1.95
H -0.13 -4.02 0.66
H 1.09 1.64 -3.45
C -0.51 -2.11 1.58
C 0.75 -0.15 0.51
C 0.70 2.05 -2.52
H 0.04 0.49 1.05
H 0.33 5.10 -0.15
H -0.39 0.15 -2.28
C 1.16 0.50 -0.78
O 1.86 1.70 -0.46
N 0.45 4.14 -0.44
H -1.90 -4.11 2.95
H 1.62 -0.26 1.17
C 1.72 3.97 -1.14
H -0.07 -1.65 2.46
H 0.02 2.86 -2.75
H -3.66 -3.32 1.66

Rotational constants (GHz): 1.646, 0.235, 0.229